**Bond lengths and angles (computed, gas phase, atoms numbered as in the SMILES, hydrogens last)**

**O=C(O)C/C=N\CC(F)(F)F**

bond: length (Å)
O1=C2: 1.201
C2-O3: 1.346
C2-C4: 1.505
C4-C5: 1.503
C5=N6: 1.271
N6-C7: 1.446
C7-C8: 1.509
C8-F9: 1.332
C8-F10: 1.332
C8-F11: 1.342

angle: value (degrees)
O1-C2-O3: 123.2
O1-C2-C4: 126.0
O3-C2-C4: 110.8
C2-C4-C5: 113.0
C4-C5-N6: 125.7
C5-N6-C7: 117.5
N6-C7-C8: 109.8
C7-C8-F9: 112.1
C7-C8-F10: 112.0
C7-C8-F11: 109.7
F9-C8-F10: 107.9
F9-C8-F11: 107.5
F10-C8-F11: 107.5

**N#C[C@](O)(CCF)C(=O)O**

bond: length (Å)
N1#C2: 1.156
C2-C3: 1.483
C3-O4: 1.397
C3-C5: 1.534
C5-C6: 1.507
C6-F7: 1.392
C3-C8: 1.536
C8=O9: 1.201
C8-O10: 1.328

angle: value (degrees)
N1-C2-C3: 179.0
C2-C3-O4: 110.3
C2-C3-C5: 108.5
C2-C3-C8: 107.0
O4-C3-C5: 109.7
O4-C3-C8: 108.6
C5-C3-C8: 112.7
C3-C5-C6: 112.2
C5-C6-F7: 109.5
C3-C8-O9: 121.6
C3-C8-O10: 112.8
O9-C8-O10: 125.6

**CC(C)(C)[C@H]1CC[C@H](C#N)[C@@H](C=O)C1**

bond: length (Å)
C1-C2: 1.531
C2-C3: 1.529
C2-C4: 1.531
C2-C5: 1.550
C5-C6: 1.530
C6-C7: 1.523
C7-C8: 1.532
C8-C9: 1.466
C9#N10: 1.156
C8-C11: 1.528
C11-C12: 1.508
C12=O13: 1.206
C11-C14: 1.536
C14-C5: 1.530

angle: value (degrees)
C1-C2-C3: 108.8
C1-C2-C4: 107.6
C1-C2-C5: 109.5
C3-C2-C4: 108.8
C3-C2-C5: 112.3
C4-C2-C5: 109.7
C2-C5-C6: 114.0
C2-C5-C14: 113.5
C6-C5-C14: 108.6
C5-C6-C7: 111.7
C6-C7-C8: 111.3
C7-C8-C9: 110.0
C7-C8-C11: 110.5
C9-C8-C11: 110.6

**CC(C)(C)[C@H]1CC[C@@H](C#N)[C@H](C=O)C1**

bond: length (Å)
C1-C2: 1.530
C2-C3: 1.530
C2-C4: 1.529
C2-C5: 1.549
C5-C6: 1.531
C6-C7: 1.524
C7-C8: 1.534
C8-C9: 1.467
C9#N10: 1.157
C8-C11: 1.533
C11-C12: 1.510
C12=O13: 1.206
C11-C14: 1.532
C14-C5: 1.532

angle: value (degrees)
C1-C2-C3: 107.5
C1-C2-C4: 108.9
C1-C2-C5: 109.5
C3-C2-C4: 108.9
C3-C2-C5: 109.8
C4-C2-C5: 112.2
C2-C5-C6: 113.9
C2-C5-C14: 113.4
C6-C5-C14: 108.7
C5-C6-C7: 111.5
C6-C7-C8: 111.7
C7-C8-C9: 110.3
C7-C8-C11: 110.9
C9-C8-C11: 109.2

**CC1([C@H](O)c2cnc(CCO)o2)CCCCC1**

bond: length (Å)
C1-C2: 1.528
C2-C3: 1.549
C3-O4: 1.421
C3-C5: 1.490
C5:C6: 1.349
C6:N7: 1.393
N7:C8: 1.293
C8-C9: 1.486
C9-C10: 1.523
C10-O11: 1.410
C8:O12: 1.355
C2-C13: 1.537
C13-C14: 1.526
C14-C15: 1.524
C15-C16: 1.523
C16-C17: 1.527
C17-C2: 1.535
O12:C5: 1.377

angle: value (degrees)
C1-C2-C3: 108.0
C1-C2-C13: 110.3
C1-C2-C17: 110.7
C3-C2-C13: 106.9
C3-C2-C17: 111.2
C13-C2-C17: 109.6
C2-C3-O4: 112.8
C2-C3-C5: 114.8
O4-C3-C5: 110.2
C3-C5-C6: 135.1
C3-C5-O12: 117.7
C6-C5-O12: 107.3
C5-C6-N7: 109.3
C6-N7-C8: 104.6

**CP(C)[C@]1(F)CS[C@@](N)(Cl)C1**

bond: length (Å)
C1-P2: 1.834
P2-C3: 1.834
P2-C4: 1.867
C4-F5: 1.398
C4-C6: 1.521
C6-S7: 1.816
S7-C8: 1.816
C8-N9: 1.428
C8-Cl10: 1.846
C8-C11: 1.532
C11-C4: 1.516

angle: value (degrees)
C1-P2-C3: 99.5
C1-P2-C4: 98.9
C3-P2-C4: 98.7
P2-C4-F5: 110.8
P2-C4-C6: 111.2
P2-C4-C11: 111.9
F5-C4-C6: 107.9
F5-C4-C11: 108.7
C6-C4-C11: 106.0
C4-C6-S7: 106.7
C6-S7-C8: 94.2
S7-C8-N9: 110.9
S7-C8-Cl10: 108.5
S7-C8-C11: 107.1